Geometry, computed (isolated molecules, Å, at the energy minimum):

CSc1cccc(Br)c1, C7H7BrS:

Rotational constants (GHz): 1.777, 0.509, 0.397

16
CSc1cccc(Br)c1
C -2.413 0.542 1.556
Br 1.166 -3.268 0.117
S -1.447 1.674 0.552
C 0.773 1.248 -0.909
C 1.013 -1.432 -0.306
C -0.166 0.643 -0.066
H -3.226 1.136 1.966
H -2.830 -0.262 0.954
H 0.679 2.299 -1.145
H -1.823 0.137 2.374
C 1.816 0.506 -1.437
C 1.951 -0.849 -1.142
H 2.761 -1.434 -1.549
H 2.536 0.983 -2.087
H -0.747 -1.213 0.885
C -0.044 -0.711 0.238

C#CC[C@H](c1ccccc1)[S@](C)=O, C11H12OS:

Rotational constants (GHz): 0.818, 0.657, 0.457

25
C#CC[C@H](c1ccccc1)[S@](C)=O
H 2.898 1.562 -1.184
H -0.657 1.364 3.599
H -0.414 -3.034 1.110
C -0.027 0.153 -0.203
H -1.663 -0.943 0.623
H 1.336 2.993 -2.462
S -0.227 -0.643 2.471
C 1.832 1.396 -1.115
C 1.349 0.373 -0.307
H -1.967 0.798 -0.849
H -1.805 1.136 2.251
H 2.035 -0.238 0.262
H -0.971 -3.381 -3.062
H 1.062 -2.314 0.498
C -0.415 1.987 -1.733
C -0.572 -0.923 0.685
C 0.954 2.203 -1.831
C -0.381 -2.752 -0.966
C -0.702 -3.083 -2.080
C -0.762 1.066 2.559
H -1.104 2.605 -2.291
C -0.022 -2.322 0.381
C -0.900 0.969 -0.920
H -0.123 1.671 1.920
O 1.247 -0.640 2.644